Computed forces (hartree/bohr, ±0.00018) and positions (bohr), distorted molecules. Atoms in the order of the SMILES, hydrogens last

COC(=O)C(=O)C1CC1

Energy above the relaxed shape: 0.0360 hartree

atom  Fx (hartree/bohr)  Fy (hartree/bohr)  Fz (hartree/bohr)  x (bohr)  y (bohr)  z (bohr)
C1    0.0233             0.0663             0.0397             -5.004    3.888     -1.688
O2    -0.0095            0.0083             -0.0203            -3.563    2.380     0.061
C3    -0.0096            0.0151             0.0094             -1.526    1.363     -1.003
O4    -0.0015            -0.0020            -0.0003            -0.812    1.653     -3.139
C5    0.1018             -0.0453            -0.1020            -0.220    -0.177    0.983
O6    -0.0474            -0.0078            0.0994             -0.976    -0.646    2.956
C7    -0.0577            0.0525             0.0225             2.314     -1.603    -0.026
C8    -0.0157            -0.0306            -0.0256            2.926     -4.053    1.170
C9    0.0317             -0.0124            -0.0327            4.375     -1.792    1.884
H10   -0.0171            -0.0371            -0.0431            -5.575    2.901     -3.228
H11   -0.0208            -0.0257            0.0195             -3.780    5.525     -2.484
H12   0.0148             -0.0035            -0.0083            -6.651    4.600     -0.605
H13   0.0124             -0.0033            -0.0202            2.644     -1.085    -1.913
H14   0.0107             0.0010             0.0024             1.397     -4.775    2.349
H15   -0.0018            0.0044             0.0157             3.723     -5.390    -0.213
H16   -0.0168            0.0045             0.0216             6.285     -1.717    0.986
H17   0.0034             0.0154             0.0220             3.974     -1.132    3.703

C=CO[C@@H](C)/C=C\C(=C)C

Energy above the relaxed shape: 0.0119 hartree

atom  Fx (hartree/bohr)  Fy (hartree/bohr)  Fz (hartree/bohr)  x (bohr)  y (bohr)  z (bohr)
C1    -0.0032            -0.0163            -0.0067            0.818     3.827     -2.530
C2    -0.0007            0.0218             -0.0090            0.911     4.955     -0.280
O3    0.0025             -0.0001            0.0031             0.956     3.950     2.052
C4    0.0184             0.0030             -0.0131            0.933     1.244     2.214
C5    0.0378             0.0200             -0.0012            1.869     0.632     4.827
C6    -0.0381            0.0127             0.0156             -1.644    0.349     1.804
C7    -0.0047            0.0023             -0.0117            -2.537    -1.483    0.326
C8    0.0516             -0.0397            -0.0009            -1.026    -2.959    -1.437
C9    -0.0389            0.0222             -0.0184            1.224     -4.095    -0.710
C10   -0.0235            0.0238             0.0367             -2.004    -3.350    -4.111
H11   0.0024             0.0017             0.0043             0.730     4.963     -4.229
H12   0.0008             0.0087             0.0037             0.721     1.782     -2.812
H13   -0.0009            -0.0134            0.0044             0.976     7.037     -0.222
H14   0.0018             0.0013             0.0062             2.173     0.488     0.730
H15   -0.0235            -0.0118            -0.0050            3.829     1.481     5.096
H16   -0.0072            -0.0029            0.0065             0.683     1.552     6.202
H17   -0.0033            -0.0075            0.0047             2.010     -1.376    5.092
H18   0.0086             -0.0109            -0.0054            -3.043    1.497     2.871
H19   0.0040             0.0015             0.0016             -4.577    -1.757    0.209
H20   0.0024             -0.0021            0.0080             1.934     -3.858    1.167
H21   0.0001             0.0006             0.0000             2.310     -5.201    -2.039
H22   -0.0001            0.0029             -0.0077            -2.203    -1.502    -4.963
H23   -0.0082            -0.0019            -0.0034            -3.892    -4.111    -3.922
H24   0.0220             -0.0158            -0.0124            -0.978    -4.584    -5.264